Calculated bond lengths and angles of C[C@@H](CF)CCc1ccccc1 (isolated molecules, atoms numbered as in the SMILES, hydrogens last)

bond: length (Å)
C1-C2: 1.524
C2-C3: 1.513
C3-F4: 1.394
C2-C5: 1.528
C5-C6: 1.531
C6-C7: 1.506
C7:C8: 1.393
C8:C9: 1.392
C9:C10: 1.389
C10:C11: 1.392
C11:C12: 1.389
C12:C7: 1.397

angle: value (degrees)
C1-C2-C3: 110.7
C1-C2-C5: 110.5
C3-C2-C5: 112.1
C2-C3-F4: 110.3
C2-C5-C6: 115.0
C5-C6-C7: 113.1
C6-C7-C8: 121.4
C6-C7-C12: 120.3
C8-C7-C12: 118.3
C7-C8-C9: 121.0
C8-C9-C10: 120.1
C9-C10-C11: 119.5
C10-C11-C12: 120.1
C11-C12-C7: 121.0